# Electron affinities of radicals, calculated (gas phase, 298.15 K, machine-learned potential, ±1.9 kJ/mol)

radical           anion              electron affinity (kJ/mol)
[CH2]C(=O)C#CCCC  [CH2-]C(=O)C#CCCC  199